## Bonds broken and formed (computed, gas phase, 298.15 K, bond dissociation enthalpies in kJ/mol, ±2 kJ/mol)

CN(CC(C)(C)C)C(=O)CCF + [H][H] (hydrogen) → O=CCCF + CNCC(C)(C)C
Broken: C-N in CN(CC(C)(C)C)C(=O)CCF 379.9, H-H in [H][H] (hydrogen) 435.4
Formed: C-H in O=CCCF 375.7, N-H in CNCC(C)(C)C 388.7
ΔH = 815.3 - 764.4 = 50.9 kJ/mol

CCCC=CCCN + O (water) → NCCC=CCCO + C (methane)
Broken: C-C in CCCC=CCCN 375.5, O-H in O (water) 496.4
Formed: C-O in NCCC=CCCO 398.2, C-H in C (methane) 438.0
ΔH = 871.9 - 836.2 = 35.7 kJ/mol